# Reaction energies, calculated (isolated molecules, 298.15 K, ±4 kJ/mol)

reaction: ΔH (kJ/mol), Gibbs energy of reaction (kJ/mol)
Nc1ccc(C2CCCCC2)c([N+](=O)[O-])c1 + O (water) = Nc1ccc(C2CCCCC2)cc1 ((4-aminophenyl)cyclohexane) + O[N+](=O)[O-] (nitric acid): 119, 112